**Calculated geometry (isolated molecules, Å, at the energy minimum)**

**CS(=O)(=O)CCCC(=O)OO, C5H10O5S**

21
CS(=O)(=O)CCCC(=O)OO
C -1.830 -1.219 -1.804
S -0.317 -2.020 -1.367
O -0.628 -3.112 -0.490
O 0.422 -2.250 -2.573
C 0.565 -0.796 -0.430
C -0.032 -0.542 0.945
C 0.759 0.507 1.715
C 0.638 1.866 1.085
O -0.219 2.230 0.315
O 1.622 2.679 1.500
O 1.468 3.992 0.934
H -2.375 -1.941 -2.409
H -1.609 -0.329 -2.385
H -2.395 -0.982 -0.907
H 0.602 0.103 -1.045
H 1.573 -1.209 -0.362
H -1.063 -0.202 0.853
H -0.042 -1.474 1.507
H 0.380 0.597 2.734
H 1.815 0.247 1.794
H 0.666 3.853 0.389

Rotational constants (GHz): 2.300, 0.394, 0.378

**CS(=O)(=O)CCCC1CC1, C7H14O2S**

24
CS(=O)(=O)CCCC1CC1
C -0.483 2.778 -1.866
S -0.573 1.991 -0.286
O -0.451 3.006 0.722
O -1.727 1.136 -0.293
C 0.901 0.997 -0.247
C 1.143 0.394 1.135
C 0.225 -0.770 1.503
C 0.357 -1.949 0.575
C -0.722 -2.990 0.554
C -0.548 -2.071 -0.623
H 0.406 3.400 -1.910
H -1.378 3.390 -1.939
H -0.482 2.019 -2.644
H 1.711 1.674 -0.517
H 0.794 0.232 -1.015
H 2.179 0.048 1.153
H 1.063 1.188 1.879
H -0.815 -0.439 1.515
H 0.471 -1.082 2.520
H 1.369 -2.318 0.446
H -1.579 -2.825 1.191
H -0.433 -4.024 0.439
H -1.284 -1.292 -0.759
H -0.143 -2.492 -1.532

Rotational constants (GHz): 2.214, 0.684, 0.620

**CS(=O)(=O)CCC[C@@H]1CO1, C6H12O3S**

22
CS(=O)(=O)CCC[C@@H]1CO1
C 0.706 3.264 0.206
S -0.194 1.883 -0.430
O 0.579 1.316 -1.501
O -1.543 2.304 -0.676
C -0.211 0.740 0.931
C -1.183 -0.414 0.698
C -0.857 -1.316 -0.494
C 0.563 -1.801 -0.468
C 0.904 -3.215 -0.592
O 0.928 -2.573 0.688
H 0.165 3.693 1.044
H 1.702 2.941 0.495
H 0.764 3.977 -0.612
H -0.514 1.316 1.806
H 0.813 0.393 1.070
H -1.168 -1.018 1.604
H -2.188 -0.009 0.586
H -1.029 -0.790 -1.433
H -1.533 -2.172 -0.463
H 1.315 -1.078 -0.764
H 1.874 -3.503 -0.974
H 0.107 -3.937 -0.720

Rotational constants (GHz): 2.544, 0.619, 0.598

**CS(=O)(=O)CCCC=[N+]=[N-], C5H10N2O2S**

20
CS(=O)(=O)CCCC=[N+]=[N-]
C -2.241 1.661 1.233
S -1.374 0.166 0.867
O -1.360 -0.645 2.050
O -1.919 -0.366 -0.352
C 0.289 0.716 0.553
C 1.273 -0.449 0.532
C 0.995 -1.501 -0.550
C 0.823 -0.939 -1.930
N 1.867 -0.698 -2.660
N 2.805 -0.507 -3.283
H -1.838 2.099 2.141
H -2.159 2.338 0.388
H -3.277 1.367 1.381
H 0.268 1.244 -0.400
H 0.539 1.413 1.352
H 2.265 -0.022 0.373
H 1.276 -0.930 1.511
H 0.086 -2.049 -0.307
H 1.812 -2.223 -0.542
H -0.129 -0.675 -2.358

Rotational constants (GHz): 2.680, 0.578, 0.558

**CS(=O)(=O)CCCCO, C5H12O3S**

21
CS(=O)(=O)CCCCO
C 2.852 0.618 -0.826
S 1.532 0.315 0.306
O 0.893 1.583 0.560
O 2.047 -0.438 1.413
C 0.425 -0.723 -0.617
C -0.651 -1.347 0.273
C -1.572 -0.378 1.013
C -2.433 0.505 0.125
O -1.691 1.387 -0.700
H 3.535 1.286 -0.307
H 3.346 -0.320 -1.065
H 2.454 1.101 -1.715
H 1.050 -1.505 -1.050
H -0.002 -0.105 -1.404
H -0.155 -1.991 1.000
H -1.253 -1.992 -0.370
H -2.244 -0.971 1.639
H -0.993 0.248 1.694
H -3.130 1.069 0.754
H -3.028 -0.110 -0.552
H -0.980 1.767 -0.171

Rotational constants (GHz): 2.413, 0.973, 0.863

**CS(=O)(=O)CCCCc1ccccc1, C11H16O2S**

30
CS(=O)(=O)CCCCc1ccccc1
C -2.048 0.198 2.085
S -1.809 -1.553 2.105
O -1.162 -1.899 3.338
O -3.056 -2.168 1.753
C -0.673 -1.846 0.773
C 0.703 -1.243 1.005
C 1.674 -1.548 -0.132
C 1.221 -1.020 -1.499
C 0.842 0.438 -1.466
C -0.462 0.848 -1.736
C -0.822 2.192 -1.661
C 0.124 3.147 -1.310
C 1.432 2.751 -1.046
C 1.786 1.410 -1.124
H -1.118 0.700 2.333
H -2.798 0.395 2.848
H -2.414 0.501 1.107
H -1.160 -1.466 -0.124
H -0.634 -2.935 0.705
H 0.615 -0.160 1.109
H 1.099 -1.626 1.945
H 2.640 -1.107 0.120
H 1.834 -2.626 -0.204
H 2.027 -1.176 -2.218
H 0.370 -1.600 -1.860
H -1.203 0.111 -2.020
H -1.839 2.489 -1.879
H -0.152 4.190 -1.250
H 2.176 3.489 -0.780
H 2.806 1.113 -0.917

Rotational constants (GHz): 1.034, 0.353, 0.307